Bonds broken and formed (calculated, gas phase, 298.15 K, bond dissociation enthalpies in kJ/mol, ±2 kJ/mol)

C=CCOC(=O)C(O)NC(C)=O + N -> C=CN + COC(=O)C(O)NC(C)=O
Broken: C-C in C=CCOC(=O)C(O)NC(C)=O 421, N-H in N 449
Formed: C-N in C=CN 427, C-H in COC(=O)C(O)NC(C)=O 419
ΔH = 870 - 846 = 24 kJ/mol